Bond dissociation enthalpies of CN1CCC(S(C)(=O)=O)CC1=O (calculated, isolated molecules, 298.15 K, from a machine-learned potential, ±2 kJ/mol):

bond: radicals formed; bond dissociation enthalpy (kJ/mol)
C-N: methyl radical ([CH3]) + CS(=O)(=O)C1CC[N]C(=O)C1; 390
C-S: CN1CC[CH]CC1=O + C[S](=O)=O; 298
C-S: CN1CCC([S](=O)=O)CC1=O + methyl radical ([CH3]); 302
C-H: [CH2]N1CCC(S(C)(=O)=O)CC1=O + hydrogen atom ([H]); 393
C-H: CN1[CH]CC(S(C)(=O)=O)CC1=O + hydrogen atom ([H]); 382
C-H: CN1C[CH]C(S(C)(=O)=O)CC1=O + hydrogen atom ([H]); 413
C-H: CN1CC[C](S(C)(=O)=O)CC1=O + hydrogen atom ([H]); 408
C-H: [CH2]S(=O)(=O)C1CCN(C)C(=O)C1 + hydrogen atom ([H]); 438
C-H: CN1CCC(S(C)(=O)=O)[CH]C1=O + hydrogen atom ([H]); 395